Distorted molecules: computed positions (Å) and forces (kcal/mol/Å, ±0.2); atoms in the order of the SMILES, hydrogens last

## C[C@@](N)(C#N)Cc1ccccc1

Energy above the relaxed shape: 165.7 kcal/mol

atom x y z Fx Fy Fz
C1 2.405 -1.874 0.968 -35.9 30.7 57.1
C2 1.197 -0.841 0.877 -21.7 -53.3 -33.2
N3 -0.066 -1.392 1.460 122.4 -72.5 88.3
C4 1.557 0.356 1.477 123.3 303.4 152.4
N5 2.033 1.549 2.040 -98.8 -243.6 -114.2
C6 0.879 -0.552 -0.577 20.7 -64.0 -41.3
C7 -0.327 0.245 -0.852 3.4 -116.3 16.0
C8 -0.258 1.541 -0.852 34.8 265.8 -8.4
C9 -1.275 2.617 -0.960 -33.9 -323.8 5.5
C10 -2.555 1.824 -1.112 -8.1 400.5 -14.0
C11 -2.694 0.637 -1.000 -48.6 -390.8 -24.7
C12 -1.508 -0.394 -0.949 -110.9 34.6 10.1
H13 3.268 -1.530 0.470 17.9 13.9 -19.3
H14 2.102 -2.826 0.605 -7.5 -16.8 -4.1
H15 2.688 -1.897 2.058 -6.8 -9.6 -23.1
H16 0.295 -1.561 2.538 -50.4 14.1 -75.1
H17 -0.819 -0.803 1.376 -42.4 46.1 5.8
H18 0.668 -1.637 -0.930 12.2 40.3 -0.6
H19 1.759 -0.133 -1.089 -5.3 -6.8 3.8
H20 0.745 2.064 -0.813 -16.3 -28.4 3.7
H21 -1.195 3.557 -1.054 21.0 151.6 -11.3
H22 -3.545 2.603 -1.252 58.4 -57.2 6.4
H23 -3.746 0.061 -1.300 60.5 41.0 28.4
H24 -1.723 -1.507 -0.841 11.8 41.0 -8.0

Bond to hydrogen, length, relaxed length, force on H away from its neighbour:
C1–H13 1.054 1.088 28.3
C1–H14 1.063 1.089 18.6
C1–H15 1.126 1.089 -23.9
N3–H16 1.149 1.011 -88.3
N3–H17 0.960 1.013 61.1
C6–H18 1.160 1.090 -39.7
C6–H19 1.101 1.091 -8.6
C8–H20 1.132 1.083 -27.4
C9–H21 0.948 1.080 153.2
C10–H22 1.267 1.082 -81.5
C11–H23 1.236 1.081 -77.5
C12–H24 1.139 1.082 -43.1

## CO[C@@](O)(COC(C)=O)C(=O)O

Energy above the relaxed shape: 14.3 kcal/mol

atom x y z Fx Fy Fz
C1 -1.848 1.090 -1.120 -0.9 -0.1 1.4
O2 -0.711 0.309 -0.771 4.0 -4.4 2.7
C3 -0.978 -0.705 0.155 6.4 -24.8 -7.4
O4 -1.910 -1.622 -0.308 -8.8 0.5 -0.7
C5 0.338 -1.577 0.365 35.5 220.8 85.7
O6 1.453 -0.964 -0.362 -4.3 -24.8 -8.5
C7 1.997 0.185 0.030 -10.6 -8.6 5.8
C8 3.106 0.606 -0.878 -0.4 -0.4 -1.1
O9 1.636 0.805 1.008 -0.1 1.4 2.0
C10 -1.562 -0.080 1.452 4.5 -1.4 2.2
O11 -2.688 -0.346 1.795 0.8 0.3 -1.2
O12 -0.795 0.765 2.110 -1.2 -0.6 -0.3
H13 -1.515 1.777 -1.890 0.3 0.0 -0.1
H14 -2.214 1.659 -0.262 -0.1 0.1 -0.1
H15 -2.646 0.460 -1.508 0.1 -0.1 -0.2
H16 -2.703 -1.492 0.235 -1.3 -0.1 -0.8
H17 0.616 -1.442 1.462 -9.1 -18.8 -28.6
H18 0.213 -2.474 0.070 -15.9 -139.0 -50.5
H19 3.559 1.515 -0.501 -0.2 0.0 0.3
H20 2.697 0.774 -1.873 0.1 0.1 0.1
H21 3.845 -0.187 -0.952 0.0 -0.1 0.0
H22 0.096 0.821 1.699 1.2 0.1 -0.7

Bond to hydrogen, length, relaxed length, force on H away from its neighbour:
C1–H13 1.084 1.084 0.2
C1–H14 1.093 1.093 0.0
C1–H15 1.088 1.088 0.1
O4–H16 0.970 0.970 0.6
C5–H17 1.140 1.089 -32.0
C5–H18 0.953 1.083 148.6
C8–H19 1.083 1.083 0.0
C8–H20 1.089 1.089 -0.1
C8–H21 1.086 1.086 0.1
O12–H22 0.983 0.983 1.4